Electron affinities of radicals (computed, gas phase, 298.15 K, machine-learned potential, ±0.6 kcal/mol)

radical: anion, electron affinity (kcal/mol)
C=C(COC=CC[O])c1ccc(N)cc1: C=C(COC=CC[O-])c1ccc(N)cc1, 46.3
C=C(COC=CCO)c1ccc([NH])cc1: C=C(COC=CCO)c1ccc([NH-])cc1, 48.7
[NH]c1csc(-c2ccccc2)n1: [NH-]c1csc(-c2ccccc2)n1, 38.8
[CH2]C(=O)Nc1cccc2cc(CN)[nH]c12: [CH2-]C(=O)Nc1cccc2cc(CN)[nH]c12, 51.4
CC(=O)[N]c1cccc2cc(CN)[nH]c12: CC(=O)[N-]c1cccc2cc(CN)[nH]c12, 64.6
CC(=O)Nc1cccc2c1[N]C(CN)=C2: CC(=O)Nc1cccc2cc(CN)[n-]c12, 64.6